## Bond strengths (computed, isolated molecules, 298.15 K, from a machine-learned potential, ±2 kJ/mol)

### CS(=O)(=O)c1ccc2ccc(S)nc2c1

| bond | radicals formed | bond dissociation enthalpy (kJ/mol) |
| --- | --- | --- |
| C-H | CS(=O)(=O)c1[c]c2nc(S)ccc2cc1 + [H] | 487.8 |
| C-H | CS(=O)(=O)c1[c]cc2ccc(S)nc2c1 + [H] | 480.8 |
| C-H | CS(=O)(=O)c1ccc2c[c]c(S)nc2c1 + [H] | 475.9 |
| C-H | CS(=O)(=O)c1c[c]c2ccc(S)nc2c1 + [H] | 473.9 |
| C-H | CS(=O)(=O)c1ccc2[c]cc(S)nc2c1 + [H] | 472.6 |
| C-H | [CH2]S(=O)(=O)c1ccc2ccc(S)nc2c1 + [H] | 436.4 |
| S-H | CS(=O)(=O)c1ccc2ccc([S])nc2c1 + [H] | 367.4 |
| C-S | CS(=O)(=O)c1ccc2cc[c]nc2c1 + [SH] | 356.0 |
| C-S | C[S](=O)=O + Sc1ccc2cc[c]cc2n1 | 344.5 |
| C-S | [CH3] + O=[S](=O)c1ccc2ccc(S)nc2c1 | 300.7 |

### CS(=O)(=O)c1ccc2ccc([N+](=O)[O-])cc2n1

| bond | radicals formed | bond dissociation enthalpy (kJ/mol) |
| --- | --- | --- |
| C-H | CS(=O)(=O)c1ccc2ccc([N+](=O)[O-])[c]c2n1 + [H] | 493.8 |
| C-H | CS(=O)(=O)c1ccc2c[c]c([N+](=O)[O-])cc2n1 + [H] | 485.7 |
| C-H | CS(=O)(=O)c1[c]cc2ccc([N+](=O)[O-])cc2n1 + [H] | 485.3 |
| C-H | CS(=O)(=O)c1ccc2[c]cc([N+](=O)[O-])cc2n1 + [H] | 476.9 |
| C-H | CS(=O)(=O)c1c[c]c2ccc([N+](=O)[O-])cc2n1 + [H] | 473.7 |
| C-H | [CH2]S(=O)(=O)c1ccc2ccc([N+](=O)[O-])cc2n1 + [H] | 440.7 |
| C-S | C[S](=O)=O + O=[N+]([O-])c1ccc2cc[c]nc2c1 | 313.3 |
| C-S | [CH3] + O=[N+]([O-])c1ccc2ccc([S](=O)=O)nc2c1 | 307.4 |
| C-N | CS(=O)(=O)c1ccc2cc[c]cc2n1 + O=[N+][O-] | 300.6 |

### CS(=O)(=O)c1ccc2ccccc2n1

| bond | radicals formed | bond dissociation enthalpy (kJ/mol) |
| --- | --- | --- |
| C-H | CS(=O)(=O)c1[c]cc2ccccc2n1 + [H] | 484.6 |
| C-H | CS(=O)(=O)c1ccc2ccc[c]c2n1 + [H] | 481.7 |
| C-H | CS(=O)(=O)c1ccc2[c]cccc2n1 + [H] | 474.1 |
| C-H | CS(=O)(=O)c1ccc2c[c]ccc2n1 + [H] | 473.9 |
| C-H | CS(=O)(=O)c1ccc2cc[c]cc2n1 + [H] | 473.1 |
| C-H | CS(=O)(=O)c1c[c]c2ccccc2n1 + [H] | 472.1 |
| C-H | [CH2]S(=O)(=O)c1ccc2ccccc2n1 + [H] | 438.4 |
| C-S | C[S](=O)=O + [c]1ccc2ccccc2n1 | 316.1 |
| C-S | [CH3] + O=[S](=O)c1ccc2ccccc2n1 | 304.8 |

### CSc1ccc2ccc(Br)cc2n1

| bond | radicals formed | bond dissociation enthalpy (kJ/mol) |
| --- | --- | --- |
| C-H | CSc1ccc2ccc(Br)[c]c2n1 + [H] | 485.3 |
| C-H | CSc1ccc2c[c]c(Br)cc2n1 + [H] | 479.3 |
| C-H | CSc1[c]cc2ccc(Br)cc2n1 + [H] | 476.2 |
| C-H | CSc1ccc2[c]cc(Br)cc2n1 + [H] | 472.7 |
| C-H | CSc1c[c]c2ccc(Br)cc2n1 + [H] | 471.5 |
| C-H | [CH2]Sc1ccc2ccc(Br)cc2n1 + [H] | 396.6 |
| C-S | C[S] + Brc1ccc2cc[c]nc2c1 | 355.9 |
| C-Br | CSc1ccc2cc[c]cc2n1 + [Br] | 343.2 |
| C-S | [CH3] + [S]c1ccc2ccc(Br)cc2n1 | 317.5 |